**Reaction thermochemistry (calculated, isolated molecules, 298.15 K, from a machine-learned potential, ±2 kJ/mol)**

| reaction | reaction enthalpy (kJ/mol) | ΔG (kJ/mol) | log10 K |
| --- | --- | --- | --- |
| CC=CCC(=O)OC + hydrogen chloride (Cl) ⇌ COC(=O)CCC(C)Cl | -73.0 | -24.8 | 4.3 |
| CC=CCC(=O)OC + bromine (BrBr) ⇌ COC(=O)CC(Br)C(C)Br | -123.7 | -71.7 | 12.6 |
| CC=CCC(=O)OC + chlorine (ClCl) ⇌ CC=CCC(=O)OCCl + hydrogen chloride (Cl) | -112.0 | -110.2 | 19.3 |
| CC=CCC(=O)OC + hydrogen ([H][H]) ⇌ CCCCC(=O)OC | -120.3 | -82.5 | 14.5 |
| CC=CCC(=O)OC + methane (C) ⇌ propene (C=CC) + CCC(=O)OC | 15.8 | 8.1 | -1.4 |
| CC=CCC(=O)OC + water (O) ⇌ CC=CCC(=O)O + methanol (CO) | 20.0 | 14.7 | -2.6 |
| CC=CCC(=O)OC + hydrogen bromide (Br) ⇌ CCC(Br)CC(=O)OC | -73.5 | -26.6 | 4.7 |
| CC=CCC(=O)OC + chlorine (ClCl) ⇌ CC=CC(Cl)C(=O)OC + hydrogen chloride (Cl) | -109.6 | -107.0 | 18.8 |